Tautomers, calculated (isolated molecules, 298.15 K, from a machine-learned potential, ±0.02 eV)

tautomer A: tautomer B, ΔH (A to B) (eV), ΔG (A to B) (eV)
- CC(O)=CC(C)(N)C#N: CC(=O)CC(C)(N)C#N, -0.328, -0.359
- C=C(O)CC(C)(N)C#N: CC(=O)CC(C)(N)C#N, -0.435, -0.482
- CC(O)=CC(N)(C#N)c1ccco1: CC(=O)CC(N)(C#N)c1ccco1, -0.307, -0.337
- C=C(O)CC(N)(C#N)c1ccco1: CC(=O)CC(N)(C#N)c1ccco1, -0.490, -0.524
- CC(O)=CCC(N)(C#N)CCO: CC(=O)CCC(N)(C#N)CCO, -0.395, -0.454
- C=C(O)CCC(N)(C#N)CCO: CC(=O)CCC(N)(C#N)CCO, -0.510, -0.546
- C=C(O)NC(C)(N)C#N: CC(=O)NC(C)(N)C#N, -0.989, -1.051
- CC(O)=NC(C)(N)C#N: CC(=O)NC(C)(N)C#N, -0.377, -0.424
- CC(O)=NC(N)(C#N)CCCO: CC(=O)NC(N)(C#N)CCCO, -0.455, -0.448
- C=C(O)NC(N)(C#N)CCCO: CC(=O)NC(N)(C#N)CCCO, -1.049, -1.096
- CC(O)=NCC(N)(C#N)N(C)C: CC(=O)NCC(N)(C#N)N(C)C, -0.552, -0.583
- C=C(O)NCC(N)(C#N)N(C)C: CC(=O)NCC(N)(C#N)N(C)C, -1.017, -1.113
- C=C(O)OC(N)(C#N)CP(C)C: CC(=O)OC(N)(C#N)CP(C)C, -1.155, -1.155
- C=C(O)OCC(N)C#N: CC(=O)OCC(N)C#N, -1.142, -1.199
- CC(C)(C)C(N)(C#N)C=C(O)O: CC(C)(C)C(N)(C#N)CC(=O)O, -0.817, -0.822
- CC(N)(C#N)C(=N)O: CC(N)(C#N)C(N)=O, -0.542, -0.558
- C=C(O)CCC(N)(C#N)CC: CCC(N)(C#N)CCC(C)=O, -0.562, -0.600
- CCC(N)(C#N)CC=C(C)O: CCC(N)(C#N)CCC(C)=O, -0.321, -0.361
- COC(O)=CC(N)(C#N)CCl: COC(=O)CC(N)(C#N)CCl, -0.883, -0.899